**Bond lengths and angles (calculated, isolated molecules, atoms numbered as in the SMILES, hydrogens last)**

O=C(C[C@H]1CO1)OCCl

bond	length (Å)
O1=C2	1.198
C2-C3	1.504
C3-C4	1.498
C4-C5	1.460
C5-O6	1.431
C2-O7	1.362
O7-C8	1.404
C8-Cl9	1.777
O6-C4	1.427
C3-H10	1.088
C3-H11	1.093
C4-H12	1.083
C5-H13	1.082
C5-H14	1.083
C8-H15	1.081
C8-H16	1.083

angle	value (degrees)
O1-C2-C3	125.9
O1-C2-O7	123.6
C3-C2-O7	110.5
C2-C3-C4	111.6
C3-C4-C5	120.5
C3-C4-O6	115.1
C5-C4-O6	59.4
C4-C5-O6	59.2
C5-O6-C4	61.4
C2-O7-C8	115.2
O7-C8-Cl9	111.0

C[C@H]([C@H]1CCCO1)C1(OC(F)(F)F)CC1

bond	length (Å)
C1-C2	1.526
C2-C3	1.519
C3-C4	1.522
C4-C5	1.524
C5-C6	1.524
C6-O7	1.430
C2-C8	1.511
C8-O9	1.432
O9-C10	1.336
C10-F11	1.331
C10-F12	1.327
C10-F13	1.342
C8-C14	1.494
C14-C15	1.512
O7-C3	1.430
C15-C8	1.490
C1-H16	1.089
C1-H17	1.089
C1-H18	1.088
C2-H19	1.094
C3-H20	1.098
C4-H21	1.087
C4-H22	1.093
C5-H23	1.090
C5-H24	1.088
C6-H25	1.089
C6-H26	1.092
C14-H27	1.080
C14-H28	1.079
C15-H29	1.078
C15-H30	1.077

angle	value (degrees)
C1-C2-C3	111.3
C1-C2-C8	110.2
C3-C2-C8	112.7
C2-C3-C4	115.3
C2-C3-O7	109.1
C4-C3-O7	104.8
C3-C4-C5	101.2
C4-C5-C6	101.7
C5-C6-O7	106.4
C6-O7-C3	110.0
C2-C8-O9	111.1
C2-C8-C14	119.0
C2-C8-C15	121.2
O9-C8-C14	115.4

CSCNC(=O)c1ccccc1

bond	length (Å)
C1-S2	1.801
S2-C3	1.807
C3-N4	1.440
N4-C5	1.365
C5=O6	1.220
C5-C7	1.497
C7:C8	1.394
C8:C9	1.388
C9:C10	1.392
C10:C11	1.390
C11:C12	1.390
C12:C7	1.395
C1-H13	1.087
C1-H14	1.087
C1-H15	1.087
C3-H16	1.088
C3-H17	1.086
N4-H18	1.005
C8-H19	1.080
C9-H20	1.081
C10-H21	1.081
C11-H22	1.081
C12-H23	1.082

angle	value (degrees)
C1-S2-C3	99.2
S2-C3-N4	113.9
C3-N4-C5	121.5
N4-C5-O6	122.6
N4-C5-C7	115.7
O6-C5-C7	121.7
C5-C7-C8	117.3
C5-C7-C12	123.1
C8-C7-C12	119.5
C7-C8-C9	120.2
C8-C9-C10	120.1
C9-C10-C11	119.9
C10-C11-C12	120.0
C11-C12-C7	120.2

Cc1ccc2nn(Cc3ncn[nH]3)nc2c1C=O

bond	length (Å)
C1-C2	1.502
C2:C3	1.428
C3:C4	1.371
C4:C5	1.407
C5:N6	1.350
N6:N7	1.322
N7-C8	1.453
C8-C9	1.492
C9:N10	1.318
N10:C11	1.362
C11:N12	1.320
N12:N13	1.350
N7:N14	1.320
N14:C15	1.351
C15:C16	1.420
C16-C17	1.476
C17=O18	1.213
C16:C2	1.388
C15:C5	1.409
N13:C9	1.341
C1-H19	1.088
C1-H20	1.088
C1-H21	1.088
C3-H22	1.082
C4-H23	1.080
C8-H24	1.084
C8-H25	1.090
C11-H26	1.075
N13-H27	1.007
C17-H28	1.101

angle	value (degrees)
C1-C2-C3	117.9
C1-C2-C16	122.3
C3-C2-C16	119.8
C2-C3-C4	123.8
C3-C4-C5	116.7
C4-C5-N6	130.8
C4-C5-C15	120.7
N6-C5-C15	108.5
C5-N6-N7	102.6
N6-N7-C8	121.0
N6-N7-N14	117.8
C8-N7-N14	121.2
N7-C8-C9	112.4
C8-C9-N10	124.8

C[P@](CS(N)(=O)=O)c1cc(C#N)ccn1

bond	length (Å)
C1-P2	1.833
P2-C3	1.851
C3-S4	1.769
S4-N5	1.646
S4=O6	1.430
S4=O7	1.430
P2-C8	1.832
C8:C9	1.393
C9:C10	1.392
C10-C11	1.436
C11#N12	1.158
C10:C13	1.392
C13:C14	1.388
C14:N15	1.332
N15:C8	1.341
C1-H16	1.088
C1-H17	1.089
C1-H18	1.089
C3-H19	1.088
C3-H20	1.090
N5-H21	1.010
N5-H22	1.010
C9-H23	1.079
C13-H24	1.079
C14-H25	1.082

angle	value (degrees)
C1-P2-C3	104.2
C1-P2-C8	101.9
C3-P2-C8	98.1
P2-C3-S4	116.5
C3-S4-N5	102.9
C3-S4-O6	108.0
C3-S4-O7	108.1
N5-S4-O6	106.9
N5-S4-O7	108.4
O6-S4-O7	121.1
P2-C8-C9	123.0
P2-C8-N15	114.3
C9-C8-N15	122.5
C8-C9-C10	118.4

CN(C)c1ccc2cc(C(F)(F)F)oc2c1

bond	length (Å)
C1-N2	1.450
N2-C3	1.448
N2-C4	1.387
C4:C5	1.421
C5:C6	1.381
C6:C7	1.397
C7:C8	1.439
C8:C9	1.350
C9-C10	1.485
C10-F11	1.336
C10-F12	1.334
C10-F13	1.337
C9:O14	1.367
O14:C15	1.365
C15:C16	1.383
C16:C4	1.401
C15:C7	1.394
C1-H17	1.088
C1-H18	1.086
C1-H19	1.096
C3-H20	1.097
C3-H21	1.086
C3-H22	1.089
C5-H23	1.078
C6-H24	1.081
C8-H25	1.075
C16-H26	1.077

angle	value (degrees)
C1-N2-C3	115.7
C1-N2-C4	118.0
C3-N2-C4	117.4
N2-C4-C5	120.2
N2-C4-C16	120.8
C5-C4-C16	119.0
C4-C5-C6	122.3
C5-C6-C7	119.1
C6-C7-C8	136.5
C6-C7-C15	117.8
C8-C7-C15	105.8
C7-C8-C9	105.2
C8-C9-C10	131.3
C8-C9-O14	113.1